**Computed reaction energies (gas phase, 298.15 K, ±3 kJ/mol)**

reaction: type, reaction enthalpy (kJ/mol), ΔG (kJ/mol), log10 K
O=C(O)c1cnc(Cl)cn1 + CO (methanol) → COC(=O)c1cnc(Cl)cn1 + O (water): esterification with methanol, -15, -11, 2.0
O=C(O)c1cnc(Cl)cn1 + ClCl (chlorine) → O=C(O)c1cnc(Cl)c(Cl)n1 + Cl (hydrogen chloride): chlorination of the aromatic ring, -114, -112, 19.5
O=C(O)c1cnc(Cl)cn1 + O[N+](=O)[O-] (nitric acid) → O=C(O)c1ncc(Cl)nc1[N+](=O)[O-] + O (water): nitration of the aromatic ring with nitric acid, -76, -71, 12.4
O=C(O)c1cnc(Cl)cn1 + O[N+](=O)[O-] (nitric acid) → O=C(O)c1cnc(Cl)c([N+](=O)[O-])n1 + O (water): nitration of the aromatic ring with nitric acid, -80, -76, 13.3
O=C(O)c1cnc(Cl)cn1 + ClCl (chlorine) → O=C(O)c1ncc(Cl)nc1Cl + Cl (hydrogen chloride): chlorination of the aromatic ring, -101, -99, 17.4
O=C(O)c1cnc(Cl)cn1 + CN (methylamine) → CNC(=O)c1cnc(Cl)cn1 + O (water): condensation of the acid with methylamine, -46, -45, 7.9
O=C(O)c1cnc(Cl)cn1 → Clc1cnccn1 + O=C=O (carbon dioxide): loss of carbon dioxide, -25, -70, 12.3